Electron affinities of radicals, calculated (isolated molecules, 298.15 K, from a machine-learned potential, ±0.02 eV)

| radical | anion | electron affinity (eV) |
| --- | --- | --- |
| [CH2]S(=O)(=O)c1cc(C2CC2)no1 | [CH2-]S(=O)(=O)c1cc(C2CC2)no1 | 2.784 |
| [CH2]S(=O)(=O)c1cc(C(N)=O)on1 | [CH2-]S(=O)(=O)c1cc(C(N)=O)on1 | 2.844 |
| [CH2]S(=O)(=O)c1cc(C=O)on1 | [CH2-]S(=O)(=O)c1cc(C=O)on1 | 2.929 |
| [CH2]S(=O)(=O)c1cc(CF)no1 | [CH2-]S(=O)(=O)c1cc(CF)no1 | 2.937 |
| CS(=O)(=O)c1cc(C([NH])=O)on1 | CS(=O)(=O)c1cc(C([NH-])=O)on1 | 3.807 |